## Computed bonds broken and formed (isolated molecules, 298.15 K, bond dissociation enthalpies in kcal/mol, ±0.5 kcal/mol)

CC(CCl)OS(C)(=O)=O + ClCl → Cl + CS(=O)(=O)OC(CCl)CCl: ΔH -26.3 kcal/mol
  broken: H-C in CC(CCl)OS(C)(=O)=O 103.7, Cl-Cl in ClCl 57.8
  formed: H-Cl in Cl 103.0, C-Cl in CS(=O)(=O)OC(CCl)CCl 84.8